Computed electron affinities of radicals (isolated molecules, 298.15 K, ±0.6 kcal/mol)

radical: anion, electron affinity (kcal/mol)
- O=C([CH]CCO)N=Cc1ccc([N+](=O)[O-])cc1: O=C([CH-]CCO)N=Cc1ccc([N+](=O)[O-])cc1, 61.9